## Computed isomers (gas phase, 298.15 K)

### C5H12N2O2S (±0.009 eV)

isomer: ΔH relative to the lowest isomer listed (eV)
CN(C)[C@H]1C[N@]1S(C)(=O)=O: 0.000
CN(C)[C@H]1C[N@@]1S(C)(=O)=O: 0.149

### C13H13ClO2 (±0.03 eV)

C=CC[C@H]1C(=O)OC[C@@H]1c1ccc(Cl)cc1: 0.000
C=CCC(=O)O[C@H](C=C)c1ccc(Cl)cc1: 0.742
CC(=O)O/C(=C\c1ccc(Cl)cc1)C1CC1: 0.760
CC(=O)O/C=C\[C@H]1C[C@@H]1c1ccc(Cl)cc1: 0.806
C=C(CO/C=C\[C@H]1CO1)c1ccc(Cl)cc1: 2.529

### C9H8N8O4S (±0.014 eV)

CCOC(=O)c1nnc(N(/C=N\O)c2nnsn2)nc1C=O: 0.000
CCOC(=O)c1nnc(N(/C=N/O)c2nnsn2)nc1C=O: 0.003